Distorted molecules, calculated positions (nm), displacements from the relaxed shape (nm), forces (kJ/mol/nm, ±9) and work on the way back, half of force times distance (kJ/mol). Atoms in the order of the SMILES, hydrogens last

## CN(C)[C@H]1C[C@H]2CCC[C@@H]1C2

{"atoms": ["C", "N", "C", "C", "C", "C", "C", "C", "C", "C", "C", "H", "H", "H", "H", "H", "H", "H", "H", "H", "H", "H", "H", "H", "H", "H", "H", "H", "H", "H"],
 "positions": [[-0.1998, -0.1258, -0.149], [-0.1427, -0.0143, -0.0877], [-0.2496, 0.0756, -0.0567], [-0.0728, -0.0433, 0.0261], [0.0394, -0.1491, 0.0175], [0.1664, -0.0949, 0.0862], [0.2447, -0.0189, 0.0132], [0.1705, 0.1004, -0.0725], [0.0624, 0.1799, -0.0086], [-0.0021, 0.0869, 0.1008], [0.1024, 0.013, 0.2016], [-0.2707, -0.1753, -0.0793], [-0.1263, -0.2061, -0.1705], [-0.2666, -0.0899, -0.2316], [-0.3155, 0.0432, 0.0166], [-0.2032, 0.1731, -0.0205], [-0.3099, 0.103, -0.1539], [-0.1452, -0.092, 0.111], [-0.0079, -0.2442, 0.0569], [0.0568, -0.1556, -0.0952], [0.2134, -0.1678, 0.1323], [0.3312, 0.048, 0.0449], [0.3109, -0.08, -0.0614], [0.2386, 0.1619, -0.1358], [0.1089, 0.0385, -0.163], [0.0019, 0.2348, -0.0609], [0.1236, 0.2413, 0.067], [-0.0671, 0.154, 0.1699], [0.0569, -0.0352, 0.2621], [0.1637, 0.0696, 0.2405]],
 "displacements": [[0.009, 0.004, -0.0077], [0.0036, -0.0041, -0.0007], [0.001, -0.0118, 0.0028], [0.0005, -0.0014, -0.009], [-0.0002, -0.0025, 0.0022], [0.0044, -0.0049, -0.0039], [-0.0072, -0.009, 0.0175], [0.0002, 0.0087, 0.0118], [-0.0095, 0.011, -0.0122], [0.0012, 0.0087, -0.0008], [0.0043, 0.0069, 0.0111], [0.008, 0.0004, -0.0098], [0.0074, -0.0024, -0.0026], [-0.0022, 0.0139, -0.0003], [0.0066, -0.0075, 0.0006], [0.0044, -0.0073, 0.0029], [-0.0044, -0.0054, -0.0027], [-0.0006, -0.0098, 0.0015], [-0.0178, -0.0011, 0.0008], [-0.0046, 0.0053, -0.0047], [-0.0064, 0.0009, -0.0062], [0.0031, 0.0066, -0.0101], [0.0064, -0.0029, 0.0112], [0.0018, 0.0007, 0.0], [-0.0045, -0.0012, -0.0016], [-0.0003, 0.0116, -0.0006], [-0.0022, -0.0021, 0.0041], [0.0066, 0.0164, 0.01], [0.0099, 0.0137, -0.0079], [-0.0064, -0.0043, 0.0039]],
 "forces": [[-1394.0, -2013.0, -669.0], [-448.0, 1546.0, -1279.0], [773.0, 3836.0, -2761.0], [789.0, 71.0, 5872.0], [-590.0, 61.0, -1992.0], [-7641.0, 371.0, 5460.0], [7009.0, 6825.0, -8403.0], [-1283.0, -3479.0, -4669.0], [5395.0, -3176.0, 7567.0], [-1123.0, -626.0, 596.0], [-1234.0, -498.0, -13952.0], [-49.0, -25.0, 101.0], [-465.0, 742.0, -561.0], [1066.0, -720.0, 184.0], [-1309.0, -1009.0, 1455.0], [-790.0, -1094.0, -388.0], [1082.0, -591.0, 1763.0], [835.0, 1101.0, -1406.0], [1296.0, 818.0, -409.0], [192.0, -531.0, 1343.0], [2235.0, -3458.0, 2257.0], [-967.0, -1206.0, 1449.0], [-1456.0, 782.0, 482.0], [-26.0, -454.0, 881.0], [1530.0, 1335.0, 1961.0], [-3186.0, 2696.0, -3076.0], [-959.0, 373.0, -1153.0], [392.0, -1326.0, -1328.0], [-5815.0, -5729.0, 7354.0], [6142.0, 5378.0, 3321.0]],
 "work": [[7.7], [3.5], [26.1], [26.3], [2.2], [28.4], [129.5], [42.8], [89.3], [3.6], [81.8], [0.7], [1.9], [6.2], [0.1], [-1.7], [3.2], [6.7], [12.1], [5.0], [15.7], [12.8], [3.1], [0.2], [5.8], [-17.0], [1.7], [16.2], [97.1], [24.7]]}

Sum of the work: 635.7 kJ/mol. Energy above the relaxed shape: 598.0 kJ/mol

## OC(O)(O)Cc1ccncc1

{"atoms": ["O", "C", "O", "O", "C", "C", "C", "C", "N", "C", "C", "H", "H", "H", "H", "H", "H", "H", "H", "H"],
 "positions": [[-0.1342, 0.0839, 0.165], [-0.0913, -0.0548, 0.1636], [-0.1838, -0.1206, 0.2404], [0.0322, -0.0573, 0.2285], [-0.0784, -0.1078, 0.029], [0.0175, -0.0313, -0.0667], [0.1536, -0.0448, -0.0649], [0.2365, 0.0345, -0.1536], [0.19, 0.1288, -0.2225], [0.0446, 0.1493, -0.2242], [-0.0393, 0.0773, -0.1557], [-0.0785, 0.1427, 0.1098], [-0.2653, -0.072, 0.2363], [0.0201, -0.0431, 0.3135], [-0.1824, -0.1056, -0.0185], [-0.0405, -0.205, 0.0225], [0.1955, -0.1203, -0.0036], [0.3389, 0.0221, -0.1477], [0.0169, 0.2297, -0.2903], [-0.1414, 0.0986, -0.1595]],
 "displacements": [[0.0026, 0.0017, 0.0005], [-0.0014, -0.0048, 0.001], [-0.0026, 0.0024, 0.002], [-0.0029, 0.0041, 0.0076], [0.0009, -0.0024, 0.0084], [0.0052, -0.0066, 0.0], [0.0035, -0.0006, 0.0007], [0.0062, -0.0011, -0.0075], [0.0064, -0.0034, 0.0033], [-0.0069, -0.0012, 0.0021], [-0.0021, 0.0018, -0.0061], [-0.0015, 0.0072, -0.0012], [-0.0009, 0.0031, 0.0005], [-0.0043, -0.0046, -0.0003], [-0.0024, 0.0008, 0.0023], [0.0039, 0.0032, -0.0066], [0.0012, -0.0007, -0.0014], [0.0012, 0.0005, -0.001], [0.0023, 0.0009, 0.0011], [0.0022, 0.004, -0.0038]],
 "forces": [[-277.0, -197.0, -572.0], [1012.0, 2785.0, 2044.0], [143.0, -666.0, 191.0], [957.0, -1774.0, -6426.0], [-692.0, 1121.0, -3843.0], [-1514.0, 2183.0, -331.0], [-533.0, 36.0, -998.0], [-2066.0, -1643.0, 2605.0], [-3171.0, 2470.0, -2112.0], [4791.0, 1136.0, -1597.0], [735.0, -3403.0, 2954.0], [-222.0, -957.0, 414.0], [-451.0, 334.0, -49.0], [-1055.0, 1070.0, 5989.0], [1326.0, -134.0, 636.0], [142.0, -1706.0, 642.0], [510.0, -447.0, 513.0], [1963.0, -295.0, -144.0], [-118.0, 90.0, 12.0], [-1478.0, 0.0, 72.0]],
 "work": [[0.7], [6.4], [0.8], [29.4], [17.8], [11.1], [1.3], [15.3], [17.8], [18.9], [12.8], [3.5], [-0.7], [1.1], [0.9], [4.6], [-0.1], [-1.2], [0.1], [1.8]]}

Sum of the work: 142.3 kJ/mol. Energy above the relaxed shape: 142.7 kJ/mol